Distorted molecules, calculated positions (Å) and forces (meV/Å, ±9). Atoms in the order of the SMILES, hydrogens last

C/N=C(/COC)COC(F)(F)F:

Energy above the relaxed shape: 4626 meV

atom x y z Fx Fy Fz
C1 2.444 0.079 -0.466 5541 -4029 3768
N2 1.401 -0.430 -1.110 -1636 -182 -3642
C3 0.339 0.205 -1.004 -3753 -2483 -2301
C4 -0.988 -0.299 -1.989 7702 -238 2828
O5 -1.953 -0.534 -1.196 -5073 -3681 2176
C6 -1.820 -1.853 -0.761 -1822 -120 9041
C7 -0.054 1.064 0.093 -1021 1661 178
O8 0.046 0.368 1.295 635 -1543 2463
C9 -0.115 1.015 2.436 5264 1353 2300
F10 -1.251 1.484 2.727 -2439 1243 -669
F11 0.888 2.097 2.575 -2045 -833 -1466
F12 0.277 0.355 3.543 -460 -1614 -1175
H13 3.381 0.097 -1.043 -534 366 -55
H14 2.355 0.843 0.229 -409 2133 782
H15 2.678 -0.828 0.269 268 1559 -922
H16 -1.147 0.567 -2.361 -1073 5292 -4092
H17 -0.526 -1.090 -2.505 73 -834 -1328
H18 -1.579 -2.697 -1.322 389 -565 -2094
H19 -2.838 -2.194 -0.049 2632 1187 -2426
H20 -0.988 -1.849 0.209 -1830 -100 -2759
H21 0.454 1.991 0.156 827 909 43
H22 -1.086 1.274 0.024 -1234 519 -648

CC(C)CN(C=O)Cc1cccs1:

Energy above the relaxed shape: 5196 meV

atom x y z Fx Fy Fz
C1 1.370 -2.451 0.358 -4858 -4977 -5810
C2 0.159 -1.718 -0.230 -1575 -337 -1640
C3 -1.001 -2.714 -0.680 1246 785 -1222
C4 -0.421 -0.718 0.824 -5442 -3323 -4127
N5 0.427 0.180 1.162 9960 6823 7061
C6 1.018 0.241 2.554 -2075 1224 -111
O7 1.797 1.116 3.045 -2522 -3479 -2201
C8 1.215 1.190 0.238 -5682 -2750 513
C9 0.145 1.996 -0.363 -2082 1601 -3728
C10 -0.165 2.103 -1.823 5815 -4041 5504
C11 -1.186 2.860 -2.120 -3506 3358 3229
C12 -1.821 3.493 -1.005 -579 757 886
S13 -1.054 2.929 0.550 378 100 -2859
H14 1.018 -2.969 1.173 -836 -1541 1978
H15 1.716 -3.259 -0.429 -40 1906 1671
H16 1.963 -1.802 0.694 5682 4803 2079
H17 0.404 -1.132 -1.206 -61 -778 1704
H18 -1.853 -2.045 -1.066 1181 -1418 218
H19 -1.349 -3.268 0.188 -99 -164 -1
H20 -0.548 -3.475 -1.470 -1327 1659 1459
H21 -1.211 0.009 0.301 163 -2402 649
H22 -0.838 -1.311 1.695 239 900 -814
H23 0.288 -0.517 3.184 2152 1510 -950
H24 1.761 0.583 -0.388 1272 -803 -1886
H25 1.758 1.728 0.872 2482 1941 2646
H26 0.590 1.498 -2.364 -1099 712 -510
H27 -1.518 3.017 -3.049 -1220 728 -3342
H28 -2.681 4.372 -0.930 2434 -2790 -396

COc1ccc(/C=C\C=C/C(C)=O)cc1:

Energy above the relaxed shape: 545 meV

atom x y z Fx Fy Fz
C1 -4.403 0.559 -2.726 -11 -15 -5
O2 -4.093 1.511 -1.728 7 6 20
C3 -2.851 1.451 -1.184 2 9 13
C4 -1.874 0.530 -1.547 6 11 11
C5 -0.629 0.563 -0.920 -1 -26 -19
C6 -0.336 1.496 0.073 6 19 3
C7 0.965 1.568 0.744 -9 -43 -6
C8 1.764 0.543 1.113 24 29 12
C9 1.391 -0.853 1.032 -29 42 -8
C10 2.195 -1.920 1.228 30 -103 6
C11 3.648 -1.882 1.504 296 115 57
C12 4.279 -3.217 1.820 3436 473 749
O13 4.311 -0.861 1.482 -79 -1 -17
C14 -1.329 2.434 0.399 -8 30 25
C15 -2.569 2.410 -0.206 12 -27 -17
H16 -5.424 0.763 -3.028 5 -4 4
H17 -3.741 0.662 -3.588 5 -1 -9
H18 -4.334 -0.459 -2.336 -2 11 -3
H19 -2.055 -0.201 -2.318 -3 -7 -11
H20 0.135 -0.131 -1.242 -9 14 5
H21 1.313 2.570 0.968 7 15 7
H22 2.731 0.768 1.536 -17 -10 -7
H23 0.344 -1.058 0.838 14 -6 4
H24 1.748 -2.906 1.198 -12 4 -1
H25 5.542 -3.055 2.094 -3976 -511 -867
H26 3.770 -3.683 2.664 151 1 70
H27 4.169 -3.886 0.966 162 -11 3
H28 -1.120 3.184 1.151 -1 -20 -23
H29 -3.336 3.125 0.054 -9 10 2

C=CC/C=C/OCC(=C)c1ccc([N+](=O)[O-])cc1:

Energy above the relaxed shape: 2349 meV

atom x y z Fx Fy Fz
C1 2.724 2.402 2.395 -2663 -572 760
C2 2.133 1.202 2.177 311 2267 407
C3 2.849 0.051 1.669 718 -3916 1121
C4 2.317 -0.489 0.363 143 2071 -1994
C5 1.658 -1.642 0.138 2247 1960 4019
O6 1.110 -2.040 -0.950 -1373 -4685 1167
C7 1.101 -1.307 -2.026 -2657 1234 -4341
C8 0.227 -0.074 -1.882 2212 1602 -2839
C9 0.668 1.056 -2.518 -4927 1482 1553
C10 -1.059 -0.136 -1.273 -857 907 2988
C11 -1.833 -1.302 -1.216 -25 952 414
C12 -3.023 -1.422 -0.482 2925 3193 -1093
C13 -3.431 -0.317 0.205 485 601 1049
N14 -4.702 -0.441 0.988 2029 2700 -324
O15 -5.242 -1.510 0.886 -1334 -266 750
O16 -5.023 0.594 1.623 -401 -2136 -605
C17 -2.592 0.804 0.336 -950 2805 945
C18 -1.385 0.951 -0.377 -2278 -1787 -762
H19 3.755 2.436 2.277 1666 535 -327
H20 2.164 3.271 2.826 692 -959 -555
H21 1.102 1.050 2.392 -787 61 20
H22 3.942 0.256 1.590 -733 -202 105
H23 2.688 -0.849 2.461 627 1864 -1492
H24 2.438 0.288 -0.481 -319 -1408 1222
H25 1.612 -2.300 1.015 -439 -222 -723
H26 0.633 -1.935 -2.900 861 868 1582
H27 2.065 -1.035 -2.341 1464 574 -493
H28 -0.085 2.022 -2.588 2071 -2567 205
H29 1.552 1.152 -3.030 2057 16 -902
H30 -1.425 -2.112 -1.738 94 -1266 -667
H31 -3.564 -2.252 -0.493 -2116 -3405 -59
H32 -2.988 1.714 0.979 903 -2162 -1302
H33 -0.859 1.890 -0.359 354 -140 171

OC/C=N\CO:

Energy above the relaxed shape: 363 meV

atom x y z Fx Fy Fz
O1 0.234 -1.644 0.532 13 -3 0
C2 0.176 -1.283 -0.820 3 -9 -16
C3 0.428 0.163 -1.178 6 2 -2
N4 0.447 1.233 -0.494 34 -59 -83
C5 0.163 1.213 0.931 224 -5796 -1863
O6 -1.070 0.583 1.264 -99 -105 35
H7 -0.465 -1.158 0.985 -13 7 7
H8 0.946 -1.862 -1.331 -4 4 2
H9 -0.778 -1.568 -1.285 3 9 1
H10 0.626 0.288 -2.244 -3 -3 -10
H11 0.141 2.123 1.229 -182 6056 1955
H12 0.935 0.674 1.472 21 -109 -26
H13 -1.783 1.112 0.899 -2 9 -2

O=C1N[C@H](CF)[C@@H]1C1CCC1:

Energy above the relaxed shape: 259 meV

atom x y z Fx Fy Fz
O1 2.675 0.308 0.527 -48 1 10
C2 1.573 0.320 1.012 83 15 -32
N3 1.053 -0.235 2.148 -13 -21 34
C4 -0.307 0.259 1.945 -27 -33 -11
C5 -1.347 -0.819 1.814 10 30 23
F6 -1.548 -1.392 3.065 -3 -6 -10
C7 0.208 0.923 0.631 15 34 -67
C8 -0.354 0.526 -0.716 -115 560 -495
C9 -0.151 -0.908 -1.272 260 536 -145
C10 0.093 -0.283 -2.662 -240 758 -57
C11 0.374 1.128 -1.994 2257 -5189 2610
H12 1.483 -0.727 2.914 -1 4 -13
H13 -0.622 0.974 2.707 0 4 1
H14 -2.299 -0.408 1.478 6 1 -1
H15 -1.020 -1.606 1.138 0 -9 -2
H16 0.229 2.010 0.718 -3 -2 0
H17 -1.409 0.804 -0.779 -62 -77 101
H18 -0.972 -1.615 -1.170 -6 47 -26
H19 0.762 -1.353 -0.877 -1 -12 2
H20 0.872 -0.720 -3.280 38 65 -1
H21 -0.830 -0.226 -3.238 -20 -141 -32
H22 1.466 1.142 -1.736 -882 387 -366
H23 0.045 1.975 -2.412 -1251 3045 -1523